## Calculated reaction enthalpies from bond strengths (isolated molecules, 298.15 K, bond dissociation enthalpies in kJ/mol, ±2 kJ/mol)

N#CCNCC(F)(F)F + S (hydrogen sulfide) -> N#CCS + NCC(F)(F)F; broken C-N in N#CCNCC(F)(F)F 314, S-H in S (hydrogen sulfide) 380; formed C-S in N#CCS 269, N-H in NCC(F)(F)F 432; ΔH 694 - 701 = -7 kJ/mol

CC(C)(C)CC(O)CS + N (ammonia) -> NS + CC(O)CC(C)(C)C; broken S-C in CC(C)(C)CC(O)CS 324, N-H in N (ammonia) 449; formed S-N in NS 279, C-H in CC(O)CC(C)(C)C 426; ΔH 773 - 705 = 68 kJ/mol

Brc1ccoc1 + OO (hydrogen peroxide) -> O (water) + Oc1cocc1Br; broken H-C in Brc1ccoc1 508, O-O in OO (hydrogen peroxide) 210; formed H-O in O (water) 496, C-O in Oc1cocc1Br 484; ΔH 718 - 980 = -262 kJ/mol

C=C(C)CCCBr + O (water) -> C=C(C)CO + CCBr (bromoethane); broken C-C in C=C(C)CCCBr 313, O-H in O (water) 496; formed C-O in C=C(C)CO 338, C-H in CCBr (bromoethane) 417; ΔH 809 - 755 = 54 kJ/mol

CNc1cnc(C)[nH]1 + ClCl (chlorine) -> Cl (hydrogen chloride) + CNc1[nH]c(C)nc1Cl; broken H-C in CNc1cnc(C)[nH]1 492, Cl-Cl in ClCl (chlorine) 242; formed H-Cl in Cl (hydrogen chloride) 431, C-Cl in CNc1[nH]c(C)nc1Cl 424; ΔH 734 - 855 = -121 kJ/mol